Bond lengths and angles (calculated, isolated molecules, atoms numbered as in the SMILES, hydrogens last):

COCCc1cccc(C=O)c1:

bond: length (Å)
C1-O2: 1.409
O2-C3: 1.409
C3-C4: 1.518
C4-C5: 1.504
C5:C6: 1.400
C6:C7: 1.389
C7:C8: 1.391
C8:C9: 1.391
C9-C10: 1.476
C10=O11: 1.211
C9:C12: 1.396
C12:C5: 1.389

angle: value (degrees)
C1-O2-C3: 111.5
O2-C3-C4: 108.6
C3-C4-C5: 112.5
C4-C5-C6: 120.7
C4-C5-C12: 120.7
C6-C5-C12: 118.6
C5-C6-C7: 121.1
C6-C7-C8: 119.8
C7-C8-C9: 119.6
C8-C9-C10: 119.3
C8-C9-C12: 120.2
C10-C9-C12: 120.5
C9-C10-O11: 124.6
C9-C12-C5: 120.6

O/N=C(/O)c1cccc2oc(F)nc12:

bond: length (Å)
O1-N2: 1.403
N2=C3: 1.281
C3-O4: 1.352
C3-C5: 1.482
C5:C6: 1.400
C6:C7: 1.399
C7:C8: 1.392
C8:C9: 1.377
C9:O10: 1.384
O10:C11: 1.337
C11-F12: 1.293
C11:N13: 1.277
N13:C14: 1.406
C14:C5: 1.399
C14:C9: 1.387

angle: value (degrees)
O1-N2-C3: 113.4
N2-C3-O4: 113.2
N2-C3-C5: 129.2
O4-C3-C5: 117.5
C3-C5-C6: 125.1
C3-C5-C14: 119.8
C6-C5-C14: 115.0
C5-C6-C7: 122.2
C6-C7-C8: 122.5
C7-C8-C9: 114.5
C8-C9-O10: 128.2
C8-C9-C14: 124.3
O10-C9-C14: 107.5
C9-O10-C11: 102.7

O/N=C(\O)c1cccc2oc(F)nc12:

bond: length (Å)
O1-N2: 1.383
N2=C3: 1.280
C3-O4: 1.353
C3-C5: 1.467
C5:C6: 1.398
C6:C7: 1.395
C7:C8: 1.397
C8:C9: 1.375
C9:O10: 1.386
O10:C11: 1.337
C11-F12: 1.293
C11:N13: 1.277
N13:C14: 1.407
C14:C5: 1.391
C14:C9: 1.388

angle: value (degrees)
O1-N2-C3: 114.3
N2-C3-O4: 120.7
N2-C3-C5: 119.4
O4-C3-C5: 119.9
C3-C5-C6: 122.7
C3-C5-C14: 121.4
C6-C5-C14: 115.9
C5-C6-C7: 121.8
C6-C7-C8: 122.4
C7-C8-C9: 114.7
C8-C9-O10: 128.7
C8-C9-C14: 124.1
O10-C9-C14: 107.2
C9-O10-C11: 102.8